Enthalpies of homolysis, calculated (gas phase, 298.15 K, from a machine-learned potential, ±2 kJ/mol)

**CC(C)c1ccncc1C#N**

bond  radicals formed                            enthalpy of homolysis (kJ/mol)
C-C   methyl radical, [CH3] + C[CH]c1ccncc1C#N   319.8
C-C   isopropyl radical, C[CH]C + N#Cc1[c]ccnc1  434.6
C-C   CC(C)c1[c]cncc1 + [C]#N                    559.5
C-H   [CH2]C(C)c1ccncc1C#N + hydrogen atom, [H]  424.8
C-H   C[C](C)c1ccncc1C#N + hydrogen atom, [H]    369.2
C-H   CC(C)c1[c]cncc1C#N + hydrogen atom, [H]    473.4
C-H   CC(C)c1c[c]ncc1C#N + hydrogen atom, [H]    452.1
C-H   CC(C)c1ccn[c]c1C#N + hydrogen atom, [H]    453.3

**C=CCC1NC1c1ccc(C)cc1**

bond  radicals formed                                enthalpy of homolysis (kJ/mol)
C-C   vinyl radical, [CH]=C + [CH2]C1NC1c1ccc(C)cc1  405.5
C-C   allyl radical, [CH2]C=C + Cc1ccc(C2[CH]N2)cc1  344.6
C-C   C=CCC1[CH]N1 + Cc1cc[c]cc1                     461.6
C-C   C=CCC1NC1c1cc[c]cc1 + methyl radical, [CH3]    431.4
C-H   [CH]=CCC1NC1c1ccc(C)cc1 + hydrogen atom, [H]   466.1
C-H   C=[C]CC1NC1c1ccc(C)cc1 + hydrogen atom, [H]    451.2
C-H   C=C[CH]C1NC1c1ccc(C)cc1 + hydrogen atom, [H]   350.4
C-H   C=CC[C]1NC1c1ccc(C)cc1 + hydrogen atom, [H]    433.3
N-H   C=CCC1[N]C1c1ccc(C)cc1 + hydrogen atom, [H]    397.8
C-H   C=CCC1N[C]1c1ccc(C)cc1 + hydrogen atom, [H]    401.1
C-H   C=CCC1NC1c1[c]cc(C)cc1 + hydrogen atom, [H]    471.1
C-H   C=CCC1NC1c1c[c]c(C)cc1 + hydrogen atom, [H]    469.8
C-H   [CH2]c1ccc(C2NC2CC=C)cc1 + hydrogen atom, [H]  372.9

**C=CC(SC#N)c1ccco1**

bond  radicals formed                            enthalpy of homolysis (kJ/mol)
C-C   vinyl radical, [CH]=C + N#CS[CH]c1ccco1    353.3
C-S   C=C[CH]c1ccco1 + N#C[S]                    190.4
C-S   C=CC([S])c1ccco1 + [C]#N                   428.6
C-C   C=C[CH]SC#N + [c]1ccco1                    398.3
C-H   [CH]=CC(SC#N)c1ccco1 + hydrogen atom, [H]  468.3
C-H   C=[C]C(SC#N)c1ccco1 + hydrogen atom, [H]   452.2
C-H   C=C[C](SC#N)c1ccco1 + hydrogen atom, [H]   321.7
C-H   C=CC(SC#N)c1[c]cco1 + hydrogen atom, [H]   503.0
C-H   C=CC(SC#N)c1c[c]co1 + hydrogen atom, [H]   503.7
C-H   C=CC(SC#N)c1cc[c]o1 + hydrogen atom, [H]   503.3

**C=C(C)C=C=O**

bond  radicals formed                       enthalpy of homolysis (kJ/mol)
C-C   C=[C]C=C=O + methyl radical, [CH3]    408.7
C-C   C=[C]C + [CH]=C=O                     439.7
C-H   [CH]=C(C)C=C=O + hydrogen atom, [H]   473.1
C-H   [CH2]C(=C)C=C=O + hydrogen atom, [H]  377.1
C-H   C=C(C)[C]=C=O + hydrogen atom, [H]    407.0

**CC(=O)NCC(N)CCO**

bond  radicals formed                              enthalpy of homolysis (kJ/mol)
C-C   methyl radical, [CH3] + NC(CCO)CN[C]=O       375.2
C-N   acetyl radical, C[C]=O + [NH]CC(N)CCO        401.2
C-N   CC([NH])=O + [CH2]C(N)CCO                    406.3
C-C   [CH2]NC(C)=O + N[CH]CCO                      331.9
C-N   CC(=O)NC[CH]CCO + amino radical, [NH2]       361.6
C-C   CC(=O)NC[CH]N + [CH2]CO                      352.3
C-C   [CH2]C(N)CNC(C)=O + [CH2]O                   371.3
C-O   [CH2]CC(N)CNC(C)=O + hydroxyl radical, [OH]  401.2
C-H   [CH2]C(=O)NCC(N)CCO + hydrogen atom, [H]     412.0
N-H   CC(=O)[N]CC(N)CCO + hydrogen atom, [H]       450.9
C-H   CC(=O)N[CH]C(N)CCO + hydrogen atom, [H]      393.2
C-H   CC(=O)NC[C](N)CCO + hydrogen atom, [H]       384.5
N-H   CC(=O)NCC([NH])CCO + hydrogen atom, [H]      422.7
C-H   CC(=O)NCC(N)[CH]CO + hydrogen atom, [H]      414.9
C-H   CC(=O)NCC(N)C[CH]O + hydrogen atom, [H]      386.9
O-H   CC(=O)NCC(N)CC[O] + hydrogen atom, [H]       444.3

**COC(=O)C1CC(NC(C)=O)CCC1=O**

bond  radicals formed                                        enthalpy of homolysis (kJ/mol)
C-O   methyl radical, [CH3] + CC(=O)NC1CCC(=O)C(C([O])=O)C1  375.0
C-O   methoxy radical, C[O] + CC(=O)NC1CCC(=O)C([C]=O)C1     423.0
C-C   CO[C]=O + CC(=O)NC1C[CH]C(=O)CC1                       350.7
C-N   COC(=O)C1C[CH]CCC1=O + CC([NH])=O                      402.8
C-N   COC(=O)C1CC([NH])CCC1=O + acetyl radical, C[C]=O       404.8
C-C   COC(=O)C1CC(N[C]=O)CCC1=O + methyl radical, [CH3]      371.0
C-H   [CH2]OC(=O)C1CC(NC(C)=O)CCC1=O + hydrogen atom, [H]    417.8
C-H   COC(=O)[C]1CC(NC(C)=O)CCC1=O + hydrogen atom, [H]      385.5
C-H   COC(=O)C1[CH]C(NC(C)=O)CCC1=O + hydrogen atom, [H]     417.9
C-H   COC(=O)C1C[C](NC(C)=O)CCC1=O + hydrogen atom, [H]      398.5
N-H   COC(=O)C1CC([N]C(C)=O)CCC1=O + hydrogen atom, [H]      450.0
C-H   [CH2]C(=O)NC1CCC(=O)C(C(=O)OC)C1 + hydrogen atom, [H]  411.9
C-H   COC(=O)C1CC(NC(C)=O)[CH]CC1=O + hydrogen atom, [H]     417.2
C-H   COC(=O)C1CC(NC(C)=O)C[CH]C1=O + hydrogen atom, [H]     385.9

**CCC=CCN**

bond  radicals formed                     enthalpy of homolysis (kJ/mol)
C-C   methyl radical, [CH3] + [CH2]C=CCN  313.8
C-C   ethyl radical, [CH2]C + [CH]=CCN    419.8
C-C   [CH]=CCC + [CH2]N                   392.8
C-N   [CH2]C=CCC + amino radical, [NH2]   296.5
C-H   [CH2]CC=CCN + hydrogen atom, [H]    425.0
C-H   C[CH]C=CCN + hydrogen atom, [H]     355.2
C-H   CC[C]=CCN + hydrogen atom, [H]      452.4
C-H   CCC=[C]CN + hydrogen atom, [H]      453.3
C-H   CCC=C[CH]N + hydrogen atom, [H]     326.1
N-H   CCC=CC[NH] + hydrogen atom, [H]     419.9